Calculated electron affinities of radicals (gas phase, 298.15 K, machine-learned potential, ±2 kJ/mol)

radical: anion, electron affinity (kJ/mol)
[CH2]S(=O)(=O)COC(=O)c1cccc(CO)c1: [CH2-]S(=O)(=O)COC(=O)c1cccc(CO)c1, 254
CS(=O)(=O)[CH]OC(=O)c1cccc(CO)c1: CS(=O)(=O)[CH-]OC(=O)c1cccc(CO)c1, 229
CS(=O)(=O)COC(=O)c1cccc(C[O])c1: CS(=O)(=O)COC(=O)c1cccc(C[O-])c1, 250
CS[CH]C(=O)C(=O)CS(C)(=O)=O: CS[CH-]C(=O)C(=O)CS(C)(=O)=O, 265
CSCC(=O)C(=O)[CH]S(C)(=O)=O: CSCC(=O)C(=O)[CH-]S(C)(=O)=O, 352
[CH2]S(=O)(=O)CC(=O)C(=O)CSC: [CH2-]S(=O)(=O)CC(=O)C(=O)CSC, 275